Calculated conformers (gas phase, atoms numbered as in the SMILES, hydrogens last, ±0.1 kcal/mol)

**O=C=C(CO)c1ccncc1**

| conformer | shape | relative energy (kcal/mol) |
| --- | --- | --- |
| 1 | C2-C3-C4-O5 114°; C3-C4-O5-H14 -56°; C2-C3-C6-C7 -175° | 0.00 |
| 2 | C2-C3-C4-O5 -104°; C3-C4-O5-H14 -176°; C2-C3-C6-C7 168° | 1.38 |

**C[C@@H]1CCOCSC1**

| conformer | shape | relative energy (kcal/mol) |
| --- | --- | --- |
| 1 | differs in other angles | 0.00 |
| 2 | differs in other angles | 0.07 |
| 3 | differs in other angles | 1.09 |
| 4 | differs in other angles | 1.85 |
| 5 | differs in other angles | 2.02 |

**COc1ccc(-c2ccc(C#N)cc2)[nH]1**

| conformer | shape | relative energy (kcal/mol) |
| --- | --- | --- |
| 1 | C1-O2-C3-C4 -1°; C5-C6-C7-C8 159° | 0.00 |
| 2 | C1-O2-C3-C4 -177°; C5-C6-C7-C8 162° | 3.76 |

**CCOc1cnc(O)c(F)c1N**

| conformer | shape | relative energy (kcal/mol) |
| --- | --- | --- |
| 1 | C1-C2-O3-C4 180°; C2-O3-C4-C5 0°; N6-C7-O8-H19 0°; C9-C11-N12-H20 22° | 0.00 |
| 2 | C1-C2-O3-C4 77°; C2-O3-C4-C5 6°; N6-C7-O8-H19 0°; C9-C11-N12-H20 161° | 1.19 |
| 3 | C1-C2-O3-C4 176°; C2-O3-C4-C5 88°; N6-C7-O8-H19 0°; C9-C11-N12-H20 157° | 1.41 |
| 4 | C1-C2-O3-C4 -77°; C2-O3-C4-C5 99°; N6-C7-O8-H19 1°; C9-C11-N12-H20 20° | 1.81 |
| 5 | C1-C2-O3-C4 -177°; C2-O3-C4-C5 -72°; N6-C7-O8-H19 0°; C9-C11-N12-H20 167° | 2.33 |